## Computed conformers (gas phase, atoms numbered as in the SMILES, hydrogens last, machine-learned potential, ±0.4 kJ/mol)

### O=C(CC(F)(F)F)/N=C/S

conformer: shape, energy above the lowest (kJ/mol)
1: O1-C2-C3-C4 6°; C2-C3-C4-F5 -62°; O1-C2-N8-C9 -25°; N8-C9-S10-H14 -1°, 0.0
2: O1-C2-C3-C4 -1°; C2-C3-C4-F5 61°; O1-C2-N8-C9 5°; N8-C9-S10-H14 0°, 0.6
3: O1-C2-C3-C4 105°; C2-C3-C4-F5 -55°; O1-C2-N8-C9 -39°; N8-C9-S10-H14 -2°, 0.9
4: O1-C2-C3-C4 0°; C2-C3-C4-F5 180°; O1-C2-N8-C9 3°; N8-C9-S10-H14 180°, 3.6
5: O1-C2-C3-C4 108°; C2-C3-C4-F5 65°; O1-C2-N8-C9 -39°; N8-C9-S10-H14 179°, 3.9

### O=C(CC(F)(F)F)/N=C\S

1: O1-C2-C3-C4 -1°; C2-C3-C4-F5 -179°; O1-C2-N8-C9 2°; N8-C9-S10-H14 179°, 0.0
2: O1-C2-C3-C4 -105°; C2-C3-C4-F5 175°; O1-C2-N8-C9 59°; N8-C9-S10-H14 -10°, 1.7
3: O1-C2-C3-C4 101°; C2-C3-C4-F5 -58°; O1-C2-N8-C9 -59°; N8-C9-S10-H14 10°, 1.8
4: O1-C2-C3-C4 99°; C2-C3-C4-F5 62°; O1-C2-N8-C9 -4°; N8-C9-S10-H14 -178°, 3.0

### O=C(CC(F)(F)F)/N=C\c1ccccc1

1: O1-C2-C3-C4 105°; C2-C3-C4-F5 -57°; O1-C2-N8-C9 -81°; N8-C9-C10-C11 20°, 0.0
2: O1-C2-C3-C4 128°; C2-C3-C4-F5 71°; O1-C2-N8-C9 98°; N8-C9-C10-C11 158°, 2.7

### O=C(CC(F)F)/N=C/CF

1: O1-C2-C3-C4 20°; C2-C3-C4-F5 -172°; O1-C2-N7-C8 -53°; N7-C8-C9-F10 144°, 0.0
2: O1-C2-C3-C4 20°; C2-C3-C4-F5 -171°; O1-C2-N7-C8 -49°; N7-C8-C9-F10 -2°, 3.4
3: O1-C2-C3-C4 146°; C2-C3-C4-F5 -175°; O1-C2-N7-C8 -51°; N7-C8-C9-F10 -1°, 3.9
4: O1-C2-C3-C4 -123°; C2-C3-C4-F5 179°; O1-C2-N7-C8 -43°; N7-C8-C9-F10 150°, 4.0
5: O1-C2-C3-C4 -118°; C2-C3-C4-F5 45°; O1-C2-N7-C8 68°; N7-C8-C9-F10 -148°, 7.8

### O=C(CC(F)F)/N=C/CO

1: O1-C2-C3-C4 -19°; C2-C3-C4-F5 172°; O1-C2-N7-C8 46°; N7-C8-C9-O10 2°; C8-C9-O10-H17 -2°; hydrogen bond O10-H···N7 2.08 Å, 0.0
2: O1-C2-C3-C4 140°; C2-C3-C4-F5 -175°; O1-C2-N7-C8 -49°; N7-C8-C9-O10 -1°; C8-C9-O10-H17 -2°; hydrogen bond O10-H···N7 2.08 Å, 1.8
3: O1-C2-C3-C4 7°; C2-C3-C4-F5 73°; O1-C2-N7-C8 39°; N7-C8-C9-O10 1°; C8-C9-O10-H17 0°; hydrogen bond O10-H···N7 2.09 Å, 2.4
4: O1-C2-C3-C4 115°; C2-C3-C4-F5 71°; O1-C2-N7-C8 -61°; N7-C8-C9-O10 -3°; C8-C9-O10-H17 5°; hydrogen bond O10-H···N7 2.08 Å, 7.5

### O=C(CC(F)F)/N=C\F

1: O1-C2-C3-C4 -17°; C2-C3-C4-F5 -73°; O1-C2-N7-C8 -89°, 0.0
2: O1-C2-C3-C4 18°; C2-C3-C4-F5 -171°; O1-C2-N7-C8 -85°, 0.1
3: O1-C2-C3-C4 -159°; C2-C3-C4-F5 177°; O1-C2-N7-C8 74°, 3.3
4: O1-C2-C3-C4 121°; C2-C3-C4-F5 -64°; O1-C2-N7-C8 84°, 4.5
5: O1-C2-C3-C4 111°; C2-C3-C4-F5 65°; O1-C2-N7-C8 -79°, 7.1